# Calculated isomers (gas phase, 298.15 K)

## C4H6N4O (±0.19 kcal/mol)

isomer             ΔH relative to the lowest isomer listed (kcal/mol)
Nc1[nH]ncc1/C=N\O  1.7
Nc1[nH]ncc1/C=N/O  0.0

## C14H11F3 (±0.3 kcal/mol)

isomer                                     ΔH relative to the lowest isomer listed (kcal/mol)
C#C/C=C/[C@@H]1C[C@@H]1c1ccc(C(F)(F)F)cc1  1.1
C#C/C=C\[C@@H]1C[C@@H]1c1ccc(C(F)(F)F)cc1  0.4
C#C/C=C\[C@@H]1C[C@H]1c1ccc(C(F)(F)F)cc1   0.3
C#C/C=C/[C@@H]1C[C@H]1c1ccc(C(F)(F)F)cc1   0.0

## C6H11F2NOS (±0.2 kcal/mol)

isomer              ΔH relative to the lowest isomer listed (kcal/mol)
CO/C(CSC)=N\CC(F)F  2.6
CO/C(CSC)=N/CC(F)F  0.0

## C14H21NOSi (±0.3 kcal/mol)

isomer                                   ΔH relative to the lowest isomer listed (kcal/mol)
C=C[C@@H](O/C=C\[Si](C)(C)C)c1ccc(N)cc1  0.6
C=C[C@@H](O/C=C/[Si](C)(C)C)c1ccc(N)cc1  0.0

## C4H9N3O4S (±0.2 kcal/mol)

isomer                                      ΔH relative to the lowest isomer listed (kcal/mol)
C[C@@]1(S)ON[C@](O)([N+](=O)[O-])[C@@H]1N   2.0
C[C@@]1(S)ON[C@@](O)([N+](=O)[O-])[C@H]1N   1.9
C[C@@]1(S)ON[C@](O)([N+](=O)[O-])[C@H]1N    1.9
C[C@@]1(S)ON[C@@](O)([N+](=O)[O-])[C@@H]1N  0.0

## C6H12N2S (±0.4 kcal/mol)

isomer                      ΔH relative to the lowest isomer listed (kcal/mol)
NN[C@@H]1CC[C@H]2C[C@H]2S1  37.0
C=C[C@@H](CN)N/C=C\S        25.7
CNC(=S)NC1CCC1              9.7
C1C[C@@H]2CSN[C@@H]2CN1     6.2
C1CS[C@@H]2NCN[C@@H]2C1     3.5
C1CN[C@@H]2SCN[C@@H]2C1     1.1
C1CN[C@@H]2NCS[C@@H]2C1     0.2
C=CNC(=S)NC(C)C             0.0